Conformers (computed, gas phase, atoms numbered as in the SMILES, hydrogens last, ±0.1 kcal/mol)

CC(=O)OCC(=O)O/N=C/C(N)=O:

conformer: shape, energy above the lowest (kcal/mol)
1: C1-C2-O4-C5 175°; C2-O4-C5-C6 -72°; O4-C5-C6-O7 -9°; C5-C6-O8-N9 177°; C6-O8-N9-C10 178°, 0.00
2: C1-C2-O4-C5 -176°; C2-O4-C5-C6 72°; O4-C5-C6-O7 10°; C5-C6-O8-N9 -177°; C6-O8-N9-C10 -177°, 0.02
3: C1-C2-O4-C5 -175°; C2-O4-C5-C6 127°; O4-C5-C6-O7 117°; C5-C6-O8-N9 -8°; C6-O8-N9-C10 -178°; hydrogen bond N12-H···O3 2.13 Å, 0.71
4: C1-C2-O4-C5 180°; C2-O4-C5-C6 -70°; O4-C5-C6-O7 169°; C5-C6-O8-N9 -180°; C6-O8-N9-C10 -177°, 0.95

CC(=O)OCC(=O)O/N=C/CN:

1: C1-C2-O4-C5 -173°; C2-O4-C5-C6 76°; O4-C5-C6-O7 0°; C5-C6-O8-N9 -2°; C6-O8-N9-C10 178°, 0.00
2: C1-C2-O4-C5 173°; C2-O4-C5-C6 -75°; O4-C5-C6-O7 -3°; C5-C6-O8-N9 178°; C6-O8-N9-C10 -180°, 0.51
3: C1-C2-O4-C5 -174°; C2-O4-C5-C6 75°; O4-C5-C6-O7 1°; C5-C6-O8-N9 -4°; C6-O8-N9-C10 171°, 1.10
4: C1-C2-O4-C5 178°; C2-O4-C5-C6 -71°; O4-C5-C6-O7 169°; C5-C6-O8-N9 179°; C6-O8-N9-C10 179°, 1.18
5: C1-C2-O4-C5 -178°; C2-O4-C5-C6 71°; O4-C5-C6-O7 -169°; C5-C6-O8-N9 -179°; C6-O8-N9-C10 -179°, 1.88

CC(=O)OCC(=O)O/N=C/Oc1ccccc1:

1: C1-C2-O4-C5 -173°; C2-O4-C5-C6 75°; O4-C5-C6-O7 0°; C5-C6-O8-N9 -2°; C6-O8-N9-C10 175°, 0.00
2: C1-C2-O4-C5 -175°; C2-O4-C5-C6 70°; O4-C5-C6-O7 14°; C5-C6-O8-N9 -169°; C6-O8-N9-C10 -127°, 0.49
3: C1-C2-O4-C5 178°; C2-O4-C5-C6 -68°; O4-C5-C6-O7 168°; C5-C6-O8-N9 -176°; C6-O8-N9-C10 -100°, 1.09
4: C1-C2-O4-C5 174°; C2-O4-C5-C6 -74°; O4-C5-C6-O7 -5°; C5-C6-O8-N9 179°; C6-O8-N9-C10 -177°, 1.20
5: C1-C2-O4-C5 174°; C2-O4-C5-C6 -74°; O4-C5-C6-O7 -5°; C5-C6-O8-N9 -177°; C6-O8-N9-C10 -161°, 1.23

CC(=O)OCC(=O)O/N=C\Oc1ccccc1:

1: C1-C2-O4-C5 174°; C2-O4-C5-C6 -75°; O4-C5-C6-O7 -2°; C5-C6-O8-N9 -176°; C6-O8-N9-C10 -74°, 0.00
2: C1-C2-O4-C5 -175°; C2-O4-C5-C6 73°; O4-C5-C6-O7 8°; C5-C6-O8-N9 -176°; C6-O8-N9-C10 -175°, 0.03
3: C1-C2-O4-C5 -173°; C2-O4-C5-C6 76°; O4-C5-C6-O7 -5°; C5-C6-O8-N9 -177°; C6-O8-N9-C10 -140°, 0.36
4: C1-C2-O4-C5 -173°; C2-O4-C5-C6 76°; O4-C5-C6-O7 3°; C5-C6-O8-N9 177°; C6-O8-N9-C10 75°, 0.75
5: C1-C2-O4-C5 -173°; C2-O4-C5-C6 75°; O4-C5-C6-O7 3°; C5-C6-O8-N9 178°; C6-O8-N9-C10 129°, 1.13

CC(=O)OCC(=O)O/N=C/c1ccc(C#N)cc1:

1: C1-C2-O4-C5 -174°; C2-O4-C5-C6 73°; O4-C5-C6-O7 8°; C5-C6-O8-N9 -175°; C6-O8-N9-C10 -174°, 0.00
2: C1-C2-O4-C5 174°; C2-O4-C5-C6 -72°; O4-C5-C6-O7 -10°; C5-C6-O8-N9 173°; C6-O8-N9-C10 170°, 0.02
3: C1-C2-O4-C5 -176°; C2-O4-C5-C6 72°; O4-C5-C6-O7 9°; C5-C6-O8-N9 -176°; C6-O8-N9-C10 -175°, 0.03
4: C1-C2-O4-C5 -173°; C2-O4-C5-C6 76°; O4-C5-C6-O7 0°; C5-C6-O8-N9 -2°; C6-O8-N9-C10 179°, 0.03

CC(=O)O/N=C\Br:

1: C1-C2-O4-N5 180°; C2-O4-N5-C6 -179°, 0.00
2: C1-C2-O4-N5 0°; C2-O4-N5-C6 180°, 0.63